# Geometry (calculated, gas phase, Å, at the energy minimum)

## C[C@H](Cc1nnc2ccccc2n1)[Si](C)(C)C(=O)[C@H]1CCC[C@H]1N, C18H26N4OSi

50
C[C@H](Cc1nnc2ccccc2n1)[Si](C)(C)C(=O)[C@H]1CCC[C@H]1N C18H26N4OSi
N -2.0993 1.2106 0.4677
C 0.8509 0.5292 -0.6506
H -0.3943 1.3772 3.2850
H 1.1509 -0.5496 2.4922
H -3.7828 -2.9948 0.2054
C 0.3023 2.5519 1.5874
H 2.3023 0.5948 3.1738
C -0.2254 -1.3674 -2.0330
C -3.3564 0.5132 -1.4588
H -4.7697 -2.5203 -2.0328
O 0.7132 1.2603 -1.6204
H 0.2167 -3.0699 -3.3518
H 3.5953 2.7860 1.1880
H -1.1695 -1.8632 -1.8033
H 0.1944 4.3379 2.8204
H -0.1654 -1.1526 0.1401
H 2.8526 -0.7048 -1.9045
H -4.4800 -0.2941 -3.0702
C 1.7420 -1.8364 -0.5964
N -1.7227 -0.3752 2.2183
H 1.8835 -2.1670 0.4314
H 0.7586 -3.7057 -1.0323
C -3.6794 -2.0315 -0.2735
C 0.9498 3.6469 2.4400
C -1.5943 0.8586 1.6304
H -1.5035 2.6355 2.7593
C 2.0059 0.0860 2.2537
C -0.8055 1.8703 2.4040
H 2.8385 3.0015 -0.3983
H 2.3453 -3.5614 -1.7996
C 1.4416 -3.0126 -1.5309
H 1.4502 -1.8210 -3.3333
N -2.4043 -1.3000 1.6104
C -2.7946 0.2541 -0.1857
H 3.8192 1.5666 -0.0764
Si 1.5990 1.3384 0.9281
H 3.7519 -1.6511 -0.9342
C -4.0510 -0.4798 -2.0957
C 0.4719 -0.9463 -0.7234
H 2.8351 -0.5474 1.9394
H 1.4683 3.2247 3.3040
H 1.6740 4.2253 1.8686
H -3.2096 1.4903 -1.8956
H -0.4413 -0.4983 -2.6510
C -4.2163 -1.7592 -1.5017
C 3.1091 2.2673 0.3611
H -0.1642 3.0155 0.7129
C 0.7302 -2.3562 -2.7101
C -2.9548 -1.0184 0.3999
N 2.9314 -1.0582 -0.9574

Rotational constants (GHz): 0.303, 0.219, 0.159

## C[C@H](Cc1nnc2ccccc2n1)[Si](C)(C)C(=O)[C@H]1CCC[C@@H]1N, C18H26N4OSi

50
C[C@H](Cc1nnc2ccccc2n1)[Si](C)(C)C(=O)[C@H]1CCC[C@@H]1N C18H26N4OSi
H -1.0760 -0.6924 -4.3919
H 0.4798 2.7090 3.6335
C -0.7614 0.3617 2.7220
C -1.0507 -2.8371 0.1517
C -0.8488 -0.8599 1.8607
C -0.1527 -2.9112 1.2347
H -0.1794 3.7600 2.3797
H -2.0921 3.0408 -1.2101
C 0.6630 -4.0567 1.3835
H 2.1872 -0.4382 2.2295
C -1.6416 0.9620 -3.0580
C 1.0026 0.3897 -0.5961
H 1.1962 -5.9435 0.5669
H 0.9771 0.5280 -3.9603
H 2.1669 3.7458 1.3472
C -0.3838 1.6336 1.9423
C 1.8673 3.1611 0.4763
H -1.2455 -1.1149 -2.6853
N -1.7586 -0.7771 0.8380
H -1.7332 0.5224 3.1980
C 0.5501 0.0206 -3.0944
H 1.0875 3.7037 -0.0571
H -1.4429 0.8271 -0.9379
C -0.3292 -4.9868 -0.6295
H -0.3752 -5.8009 -1.3383
H -0.0336 0.1626 3.5088
H -0.8094 3.3996 -2.1383
H 2.7375 3.0700 -0.1763
H -1.1685 1.8261 1.2070
H 1.1628 -0.8497 -2.8701
C 2.5111 0.5819 2.0228
C -0.9928 1.4096 -1.7449
O 1.2700 -0.8020 -0.5196
N -1.8595 -1.7571 -0.0063
C 0.4996 0.9893 -1.9017
H 3.4680 0.5333 1.5014
H 1.3480 -4.0958 2.2179
H -1.4351 1.7077 -3.8331
H -2.7225 0.8554 -2.9646
N -0.0662 -1.8850 2.1116
C -1.1331 -3.8917 -0.7876
C -0.3307 2.8205 2.9093
H 1.0836 1.8956 -2.0880
H -1.8312 -3.7978 -1.6071
N -1.1182 2.8138 -1.3701
Si 1.2452 1.4769 0.9888
C 0.5717 -5.0675 0.4644
H 2.6718 1.0948 2.9730
C -0.9126 -0.3369 -3.3757
H -1.2626 2.8992 3.4731

Rotational constants (GHz): 0.314, 0.211, 0.162

## C[C@H](Cc1nnc2ccccc2n1)[Si](C)(C)C(=O)[C@@H]1CCC[C@@H]1N, C18H26N4OSi

50
C[C@H](Cc1nnc2ccccc2n1)[Si](C)(C)C(=O)[C@@H]1CCC[C@@H]1N C18H26N4OSi
C 1.7469 1.8054 -0.2572
C 2.3430 -0.2987 -0.8300
C 4.4195 -1.2000 0.1044
H -2.0913 2.2041 3.4635
C -1.1063 4.1423 0.8467
H -0.4047 -3.4291 -1.1504
C -2.3408 -1.3303 -1.7336
C -0.0982 2.9981 0.9886
C -2.0557 -0.8713 -0.3010
N 1.4548 0.7192 -0.9366
H 0.7285 0.8484 3.1962
C 0.2940 0.2684 2.3786
H -0.0451 -1.5715 0.1503
Si -0.9140 1.3577 1.4532
H 0.1421 2.8350 -1.1509
H -2.3860 -3.3752 -2.4997
H 1.1151 -0.0953 1.7616
N -1.1802 -1.0453 -2.5799
H -1.0317 -0.0441 -2.6244
H -0.2050 -0.5969 2.8145
C 3.0302 -2.5318 -1.3670
H -1.8057 3.9384 0.0356
C -2.4518 -2.8398 -1.5521
H -1.6797 4.2921 1.7609
H -1.3728 -1.3572 -3.5237
H 2.8698 -3.4726 -1.8752
H 1.2118 -1.6144 -2.0967
C -1.3056 -3.1894 -0.5892
N 2.8554 1.9845 0.5353
H -3.2658 -0.8860 -2.1109
H -2.9986 -0.9521 0.2571
H 5.2888 -1.0475 0.7278
H -3.1582 2.2451 2.0570
H -1.2422 -2.1002 1.3186
C 0.7806 2.9447 -0.2765
H 4.8869 -3.1930 -0.4729
C 3.4878 -0.1430 -0.0246
H -3.4180 -3.0772 -1.1027
N 3.7150 1.0204 0.6478
C -1.6587 0.5850 -0.1546
H -2.8323 0.7161 2.8791
C -1.0708 -1.9182 0.2590
O -1.9331 1.3808 -1.0462
H 0.5657 3.2220 1.8333
C 2.1165 -1.5199 -1.5082
H -0.5912 5.0779 0.6202
C -2.3893 1.6625 2.5638
H 1.3390 3.8793 -0.3556
C 4.1878 -2.3737 -0.5606
H -1.5464 -4.0540 0.0273

Rotational constants (GHz): 0.270, 0.233, 0.154

## C[C@H](Cc1nnno1)[C@H]1CCCN[C@@H](S(N)(=O)=O)C1, C10H19N5O3S

38
C[C@H](Cc1nnno1)[C@H]1CCCN[C@@H](S(N)(=O)=O)C1 C10H19N5O3S
H -0.9846 2.6339 -0.2162
H -2.1215 -3.5492 -2.5708
H -2.9157 1.2979 -0.8324
C 1.8837 0.8780 3.3662
C 0.9996 0.2775 2.3389
H -1.1440 0.3225 0.8252
N 3.0411 0.4501 3.7668
C -0.8488 -1.6176 -0.8635
C -0.2973 0.6390 0.2016
H -2.8848 -0.0020 -2.9836
H -1.4428 -4.5713 -1.4109
C -0.8026 1.7091 -0.7695
O 1.5112 1.9986 3.9708
H 0.3204 2.1451 1.5734
H 0.6979 -0.2603 -1.4928
O 0.1597 -2.2334 -3.1858
H -2.3018 2.1561 -2.2281
H 0.0492 0.0234 2.8121
N -2.0746 -1.1656 -1.4819
C 2.0656 1.5894 0.4697
H 2.7525 2.0714 1.1652
H 1.0127 -1.0998 0.0024
H -0.0105 1.9277 -1.4905
H 2.5633 0.7008 0.0806
H -1.1393 -0.0228 -2.9414
H 1.4755 -0.6463 2.0143
N -1.2792 -3.9775 -2.2109
C 0.7531 1.2298 1.1592
S -0.1100 -2.8715 -1.9369
N 2.5927 2.2846 4.8588
H -1.1038 -2.1577 0.0504
O 0.9192 -3.5326 -1.1980
C -2.0267 0.0374 -2.3121
C -2.0732 1.3472 -1.5305
H 1.9013 2.2778 -0.3569
C 0.2341 -0.5830 -0.5590
H -2.8061 -1.0861 -0.7915
N 3.4345 1.3792 4.7075

Rotational constants (GHz): 0.651, 0.160, 0.139

## C[C@H](Cc1nnno1)[C@@H]1CCCN[C@H](S(N)(=O)=O)C1, C10H19N5O3S

38
C[C@H](Cc1nnno1)[C@@H]1CCCN[C@H](S(N)(=O)=O)C1 C10H19N5O3S
H 0.3195 0.6762 0.8908
C -1.0584 -1.4540 0.8809
H 1.8278 2.6017 -1.1699
N 2.2076 3.0967 2.6922
H -3.6271 -2.9490 -0.9410
C -0.1767 1.8272 -0.8235
H 1.6197 0.1085 -1.7729
H 0.3469 1.4240 -2.8969
N -2.7079 -3.0435 -0.5338
C 0.2016 0.4793 -0.1815
N 1.0686 3.5601 2.8925
C 1.2889 3.0670 0.7909
O 0.3948 3.5642 1.6343
C 1.3324 -2.0497 0.9321
H 1.5188 -1.2831 1.6977
H 1.2773 -2.1611 -1.1853
H -1.0664 2.1856 -0.2972
H 2.3443 0.5116 -0.2311
H -0.2390 -3.0652 1.7437
N 2.4103 2.7614 1.3695
H 0.5795 3.8385 -1.0309
H -1.8984 0.0331 -0.3623
H -1.3159 1.0095 -2.4821
C 0.9236 2.8829 -0.6334
O -2.5827 -3.2327 1.9783
H -0.8772 -1.1096 -1.2279
C 1.5407 -0.0623 -0.6969
C -0.9572 -0.5181 -0.3155
H 1.9232 -2.9224 1.2058
C -0.5172 1.7279 -2.3063
O -3.6805 -1.2853 0.8848
H 2.8514 -1.7414 -0.5469
H -2.3934 -4.0006 -0.4753
C 1.7832 -1.5507 -0.4361
S -2.6510 -2.2761 0.9155
N -0.0617 -2.5009 0.9218
H -1.0979 -0.8446 1.7987
H -0.8513 2.6945 -2.6830

Rotational constants (GHz): 0.550, 0.188, 0.186

## C[C@H](Cc1nnon1)c1ccccc1[N+](=O)[O-], C10H10N4O3

27
C[C@H](Cc1nnon1)c1ccccc1[N+](=O)[O-] C10H10N4O3
O 1.6077 0.7695 -2.4651
H -3.8319 0.6759 -1.5559
H 1.8867 0.1973 -0.2819
C 1.2814 -0.7434 1.5259
N 0.6262 1.4243 -2.1364
C 0.7814 0.4641 2.2283
O -0.3039 1.7940 3.4431
N -0.1805 0.4862 3.0995
C -2.5986 -0.5573 -0.2960
H -1.1561 -1.6152 0.8608
C -1.7467 1.0756 -1.8269
N 0.6307 2.5298 2.7241
H 1.0164 -2.7207 -0.4137
C 1.6839 -1.8949 -0.6637
H 2.3253 -0.9039 1.7985
C -0.1881 -0.2435 -0.4719
N 1.2767 1.7368 1.9991
H -1.8778 1.8499 -2.5672
O 0.4687 2.6125 -2.3680
C 1.2064 -0.6040 -0.0024
H 2.6872 -2.1499 -0.3227
H 0.7199 -1.6054 1.8819
H 1.7049 -1.7796 -1.7443
C -1.3032 -0.8705 0.0913
C -0.4599 0.7220 -1.4426
H -3.4309 -1.0713 0.1628
C -2.8261 0.4217 -1.2566

Rotational constants (GHz): 0.624, 0.383, 0.365